## Enthalpies of isomers (computed, gas phase, 298.15 K, machine-learned potential, ±0.02 eV)

### C7H7F2NO

| isomer | ΔH relative to the lowest isomer listed (eV) |
| --- | --- |
| N#C[C@H]1CC[C@H](C(F)F)C1=O | 0.000 |
| OCc1cccnc1C(F)F | 0.052 |
| COc1cccnc1C(F)F | 0.424 |
| N#CC/C=C/[C@H](C=O)C(F)F | 0.949 |
| FC(F)[N@]1C[C@H]1c1ccco1 | 1.474 |
| C=C(C)c1cc(C(F)F)on1 | 1.680 |

### C8H16FN

| isomer | ΔH relative to the lowest isomer listed (eV) |
| --- | --- |
| CC(C)[C@H]1CC[C@H](F)CN1 | 0.000 |
| CN(C)C1(F)CCCCC1 | 0.039 |
| C[C@H]1CCCCCN[C@@H]1F | 0.151 |
| CC(C)(C)N1CC[C@H](F)C1 | 0.328 |
| CC(C)C1CCN(F)CC1 | 1.752 |
| CC(C)(C)[C@H]1CCN(F)C1 | 1.859 |